## Conformers (calculated, gas phase, atoms numbered as in the SMILES, hydrogens last, ±0.1 kcal/mol)

### O[C@H]1CO[C@H](Br)C1

conformer,shape,relative energy (kcal/mol)
1,H8-O1-C2-C3 -49°,0.00
2,H8-O1-C2-C3 75°,0.20

### O[C@H]1CO[C@@H](Br)C1

conformer,shape,relative energy (kcal/mol)
1,H8-O1-C2-C3 -64°,0.00
2,H8-O1-C2-C3 176°,2.89
3,H8-O1-C2-C3 67°,3.34

### N[C@H]1C[C@H]1/C=C\[N+](=O)[O-]

conformer,shape,relative energy (kcal/mol)
1,H10-N1-C2-C3 -161°; C3-C4-C5-C6 -141°; C5-C6-N7-O8 4°,0.00
2,H10-N1-C2-C3 78°; C3-C4-C5-C6 -136°; C5-C6-N7-O8 1°,0.00
3,H10-N1-C2-C3 -18°; C3-C4-C5-C6 -145°; C5-C6-N7-O8 -2°,2.76

### N[C@H]1C[C@@H]1/C=C\[N+](=O)[O-]

conformer,shape,relative energy (kcal/mol)
1,H10-N1-C2-C3 -155°; C3-C4-C5-C6 147°; C5-C6-N7-O8 5°,0.00
2,H10-N1-C2-C3 -25°; C3-C4-C5-C6 152°; C5-C6-N7-O8 -175°,0.93

### CC(C)(C)[C@H](C=O)/C=C/C(N)=O

conformer,shape,relative energy (kcal/mol)
1,C1-C2-C5-C6 62°; C2-C5-C6-O7 106°; C2-C5-C8-C9 -120°; C8-C9-C10-N11 178°; C9-C10-N11-H26 -10°,0.00
2,C1-C2-C5-C6 -169°; C2-C5-C6-O7 -99°; C2-C5-C8-C9 -105°; C8-C9-C10-N11 20°; C9-C10-N11-H26 22°,0.64
3,C1-C2-C5-C6 -50°; C2-C5-C6-O7 122°; C2-C5-C8-C9 145°; C8-C9-C10-N11 -179°; C9-C10-N11-H26 176°,0.85
4,C1-C2-C5-C6 66°; C2-C5-C6-O7 -85°; C2-C5-C8-C9 97°; C8-C9-C10-N11 -180°; C9-C10-N11-H26 177°,1.01
5,C1-C2-C5-C6 -179°; C2-C5-C6-O7 100°; C2-C5-C8-C9 -119°; C8-C9-C10-N11 -22°; C9-C10-N11-H26 -25°,2.09